Geometry (computed, gas phase, Å, at the energy minimum)

**CC[C@@H]1CC[C@]2(O)NCCC[C@@H]12, C10H19NO**

Rotational constants (GHz): 1.656, 0.685, 0.557

31
CC[C@@H]1CC[C@]2(O)NCCC[C@@H]12
H -2.065 1.984 1.309
C 3.597 0.405 -0.805
H 0.249 1.492 1.992
C -2.802 -0.040 1.322
C -1.128 -0.760 -0.254
H 3.960 -0.334 -0.090
N -2.533 -0.464 -0.062
H -0.157 -0.199 2.282
H -1.021 -1.946 -2.067
H -1.153 -0.208 -2.331
H -1.498 -2.560 0.297
C 2.236 0.938 -0.379
C -1.870 1.052 1.849
C -0.699 -0.973 -1.698
H -2.708 -0.923 1.955
C 0.839 -0.812 -1.650
H -3.840 0.284 1.372
H 4.336 1.201 -0.870
H 3.541 -0.079 -1.781
C 1.180 -0.151 -0.283
H 1.896 1.698 -1.089
C -0.177 0.340 0.209
H -2.807 0.270 -0.704
H 2.330 1.436 0.590
H 1.532 -0.923 0.405
H -0.443 1.226 -0.385
H -2.098 1.238 2.900
C -0.397 0.673 1.671
H 1.183 -0.179 -2.469
H 1.338 -1.773 -1.755
O -0.820 -1.914 0.518

**[N-]=[N+]=N/C=C\C=O, C3H3N3O**

Rotational constants (GHz): 15.740, 1.105, 1.033

10
[N-]=[N+]=N/C=C\C=O
C -0.436 0.960 -0.386
H -1.781 -0.766 -0.376
C -1.722 0.303 -0.631
C 0.634 0.329 0.120
H -0.363 2.009 -0.632
H 1.569 0.850 0.286
N 2.541 -2.044 1.338
N 1.647 -1.497 0.913
N 0.591 -1.033 0.456
O -2.680 0.890 -1.088

**COc1ccc([C@@H](O)C(=O)CB(O)O)cc1, C10H13BO5**

Rotational constants (GHz): 0.748, 0.307, 0.268

29
COc1ccc([C@@H](O)C(=O)CB(O)O)cc1
C 1.598 0.818 -1.809
C -0.127 1.790 1.429
H 0.541 2.637 1.602
H -1.873 0.437 -0.174
H -1.748 2.763 1.011
O 1.182 -2.055 3.016
C -0.900 0.549 -0.632
O -1.475 2.132 1.681
H 1.667 -1.223 3.117
H -1.643 -0.235 2.251
O 1.436 0.682 2.814
H -0.550 -3.678 2.654
C -0.723 -0.328 2.820
C 0.283 0.708 2.421
C 1.355 1.364 -0.564
H 0.368 -1.406 -5.325
H 2.146 1.890 -0.045
O -1.000 -2.831 2.607
H -1.469 -0.530 -2.391
O 0.917 -0.368 -3.699
H -0.982 -0.111 3.862
B -0.132 -1.802 2.807
C -0.671 -0.003 -1.893
H -0.946 -0.446 -4.611
C -0.087 -1.083 -4.395
C 0.100 1.240 0.039
H 2.562 0.913 -2.286
C 0.583 0.130 -2.481
H -0.414 -1.955 -3.828

**N#Cc1ccc(/C=C/CN)cc1, C10H10N2**

Rotational constants (GHz): 4.001, 0.340, 0.318

22
N#Cc1ccc(/C=C/CN)cc1
H -1.669 1.341 0.531
H -1.306 4.049 2.906
H -0.168 1.852 3.163
C -1.005 2.065 2.489
H -0.249 3.790 1.696
H 0.895 0.277 1.819
C -0.469 -0.374 -1.277
C 1.524 -2.315 -1.172
C -0.881 1.217 1.264
N -1.120 3.470 2.099
C 0.935 -3.058 -3.432
H -0.876 -1.115 -3.248
C 1.314 -1.468 -0.094
C 0.728 -2.191 -2.310
C 0.131 0.369 1.053
H 2.297 -3.068 -1.137
C -0.269 -1.212 -2.359
H 1.931 -1.566 0.789
H -1.236 0.385 -1.336
H -1.923 1.799 3.017
C 0.314 -0.491 -0.122
N 1.100 -3.757 -4.341

**COC/C=C/c1ccc(N)cc1, C10H13NO**

Rotational constants (GHz): 3.036, 0.338, 0.327

25
COC/C=C/c1ccc(N)cc1
C 0.899 2.878 0.330
H -1.490 -1.668 -0.241
H -1.994 0.337 0.449
H 1.842 -3.977 -0.378
C 0.018 0.683 -0.236
C 0.915 -4.027 0.202
C -1.170 1.036 0.415
C 1.040 1.634 -0.268
H 1.969 1.393 -0.770
H 1.151 -0.706 -1.443
C -0.572 -1.687 -0.818
C -0.287 3.215 0.980
H -1.061 -3.212 -2.235
H 0.175 5.167 1.284
O -0.208 -4.082 -0.649
C 0.231 -0.618 -0.871
H 1.712 3.592 0.295
H 0.912 -4.940 0.791
H 0.877 -3.165 0.871
H -1.370 4.756 1.737
H 0.671 -2.874 -2.081
C -1.321 2.274 1.013
H -2.250 2.522 1.511
N -0.421 4.439 1.637
C -0.270 -2.970 -1.526

**COC/C=C\c1ccc(N)cc1, C10H13NO**

Rotational constants (GHz): 1.771, 0.508, 0.408

25
COC/C=C\c1ccc(N)cc1
C -1.085 2.569 1.132
H -1.512 3.343 1.757
H -2.715 4.058 -0.207
H -2.658 3.236 -1.649
H 1.091 -3.227 -2.754
N -2.627 3.157 -0.647
C 0.493 0.744 0.848
H 0.624 -4.226 -1.359
H 2.628 -1.861 1.669
C -0.992 1.390 -0.957
H -0.115 -1.896 0.326
H 0.296 1.926 2.628
C 0.645 -3.209 -1.764
H 0.881 -3.286 0.789
H -1.338 1.253 -1.974
O 1.431 -2.357 -0.963
C 1.775 -1.395 1.192
C 0.911 -2.279 0.356
H -0.385 -2.843 -1.836
H 0.477 -0.158 -1.100
C -1.565 2.388 -0.167
C 0.021 0.584 -0.459
C -0.067 1.766 1.621
C 1.559 -0.091 1.416
H 2.226 0.415 2.106